## Computed geometry (isolated molecules, Å, at the energy minimum)

23
C8H12N2O
C 0.022 0.171 1.625
H -2.095 -0.110 1.803
H -1.618 1.569 1.620
H 0.681 1.871 0.438
C 1.936 0.212 -0.123
C -1.413 0.555 1.270
C 1.117 0.987 0.912
H 1.949 -0.529 -2.144
H 2.280 -0.725 0.320
H -1.274 1.330 -0.746
H 2.829 0.791 -0.363
N -1.947 -1.853 -0.960
C 0.073 -1.023 -1.352
C -1.737 0.489 -0.227
H 1.814 1.367 1.658
H 0.134 0.282 2.704
N 0.124 -2.258 -1.764
O -1.117 -2.788 -1.526
C -1.237 -0.768 -0.847
H -2.811 0.565 -0.380
H 0.887 0.848 -1.891
H 0.170 -0.892 1.421
C 1.233 -0.091 -1.450

Structure: C1CCCc2nonc2CC1

37
C14H18N2O2S
C 0.024 -2.290 -0.518
H -0.579 4.377 -0.632
C 0.749 -3.062 0.397
H -0.371 1.009 -1.276
C -0.194 2.873 0.891
O 3.233 -4.734 -3.173
N 0.273 -2.316 -1.834
N 3.055 -4.754 -1.964
H 1.108 0.165 -0.876
H 0.190 -0.346 1.388
C -1.108 2.050 1.804
H -1.692 -1.112 -0.887
H -0.584 1.791 2.726
C 1.761 -3.888 -0.057
O 3.690 -5.435 -1.173
H -2.208 0.204 1.863
H 1.437 -3.128 -3.340
H 1.386 2.617 -0.549
S -2.473 3.176 2.247
H 2.348 -4.507 0.602
C -0.488 -0.071 0.569
C -1.623 0.776 1.139
H -2.308 1.039 0.329
H 0.510 -3.013 1.450
H -3.090 4.532 0.346
C 0.296 0.754 -0.447
C -1.051 -1.361 -0.041
C 2.000 -3.899 -1.422
C -2.154 4.325 0.859
H 0.316 3.610 1.518
H 1.611 1.719 0.937
C 0.863 2.015 0.196
H -1.763 5.257 1.262
H -1.660 -1.869 0.710
C 1.247 -3.112 -2.277
C -1.127 3.644 -0.038
H -1.625 2.964 -0.730

Structure: O=[N+]([O-])c1ccc(C[C@H]2CC[C@H]3CCS[C@H]3C2)nc1